Relaxed molecules: computed positions (Å); atoms in no particular order

24
C12H10BrN
H 0.023 -3.776 -0.147
C 0.437 0.367 -0.024
C 0.672 -1.050 -0.387
C -1.588 -2.258 -0.056
H -0.223 0.926 -1.992
C -0.080 3.024 0.657
H -0.829 -1.389 -1.924
C 0.396 2.137 1.623
C -0.493 -1.778 -0.971
H -1.433 -2.119 1.004
H -0.668 3.278 -1.392
H -2.609 -2.158 -0.389
C -0.301 2.585 -0.649
C -0.050 1.262 -0.979
H -1.109 -3.820 -1.570
H 1.020 0.131 2.027
C -0.345 4.390 1.008
C -0.695 -3.247 -0.755
H 1.976 -2.713 -0.509
H 0.559 2.482 2.634
C 0.652 0.819 1.279
N -0.560 5.491 1.293
C 1.837 -1.682 -0.227
Br 3.410 -0.898 0.446

Bonds of each atom but hydrogen, with their lengths:
C2: C3 1.482, C14 1.397, C21 1.396
C3: C2 1.482, C9 1.493, C23 1.335
C4: C9 1.506, H10 1.080, H12 1.079, C18 1.505
C6: C8 1.395, C13 1.395, C17 1.435
C8: C6 1.395, H20 1.081, C21 1.386
C9: C3 1.493, C4 1.506, H7 1.083, C18 1.498
C13: C6 1.395, H11 1.080, C14 1.386
C14: C2 1.397, H5 1.081, C13 1.386
C17: C6 1.435, N22 1.157
C18: H1 1.079, C4 1.505, C9 1.498, H15 1.079
C21: C2 1.396, C8 1.386, H16 1.081
N22: C17 1.157
C23: C3 1.335, H19 1.078, Br24 1.882
Br24: C23 1.882

Double bond: C3=C23
Triple bond: C17#N22
Aromatic bonds: C2:C14, C2:C21, C6:C8, C6:C13, C8:C21, C13:C14

C3=C23 Z: C2 and Br24 on the same side

SMILES: N#Cc1ccc(/C(=C\Br)C2CC2)cc1

Atoms in the order of the SMILES: N22, C17, C6, C8, C21, C2, C3, C23, Br24, C9, C18, C4, C14, C13


18
C4H8F2O3Si
H 0.722 1.909 -1.992
H 0.664 -2.109 0.891
H -0.601 -0.062 -2.886
O -0.547 1.251 -0.486
Si 0.314 -1.589 3.315
C 0.816 -1.241 1.534
F -2.321 0.913 -2.665
C 0.273 0.239 -0.182
H 0.564 -0.397 4.143
O 0.002 -0.146 1.060
H -0.825 2.779 -1.767
H 1.143 -2.713 3.791
F -0.749 1.555 -4.047
C -0.340 1.809 -1.780
O 1.107 -0.232 -0.909
H -1.110 -1.954 3.370
H 1.869 -0.966 1.457
C -0.980 0.957 -2.850

Bonds of each atom but hydrogen, with their lengths:
O4: C8 1.338, C14 1.424
Si5: C6 1.883, H9 1.473, H12 1.476, H16 1.471
C6: H2 1.091, Si5 1.883, O10 1.444, H17 1.091
F7: C18 1.354
C8: O4 1.338, O10 1.328, O15 1.202
O10: C6 1.444, C8 1.328
F13: C18 1.358
C14: H1 1.088, O4 1.424, H11 1.085, C18 1.510
O15: C8 1.202
C18: H3 1.088, F7 1.354, F13 1.358, C14 1.510

Double bond: C8=O15

SMILES: O=C(OC[SiH3])OCC(F)F

Atoms in the order of the SMILES: O15, C8, O10, C6, Si5, O4, C14, C18, F7, F13